Deprotonation enthalpies of OCC1OCOO1 (calculated, isolated molecules, 298.15 K, from a machine-learned potential, ±1.8 kJ/mol)

ion formed    atom  deprotonation enthalpy (kJ/mol)
[O-]CC1OCOO1  O     1544